# Computed geometry (gas phase, Å, at the energy minimum)

20
C7H11FO
H -1.1815 -0.8129 2.3954
C -0.4991 -1.5038 0.4010
H 1.6701 -0.0556 -0.4983
C -0.9296 -1.6974 1.8288
C 1.5504 2.2761 -1.7500
H 1.1835 0.5357 1.1067
H 2.6185 2.0654 -1.6811
H 1.3940 3.3154 -2.0199
C -1.8452 -2.0904 0.7056
C 0.8915 1.9722 -0.4358
H -2.7069 -1.4676 0.5175
C -0.4326 -0.1088 -0.1192
O 0.3194 2.8142 0.2205
H -0.4508 -2.4797 2.3960
H 0.2586 -2.1733 0.0167
H -1.1919 0.5119 0.3620
H -1.9897 -3.1412 0.5118
H 1.1395 1.6165 -2.5145
F -0.7300 -0.1097 -1.4897
C 0.9316 0.5329 0.0465

Structure: CC(=O)C[C@@H](F)C1CC1

19
C6H9F3O
H -1.1971 -1.4451 1.1700
H 0.7667 0.5357 -2.6413
H 1.3861 1.1790 2.0055
F 0.8232 1.8642 0.2249
H -1.0539 0.5542 2.5494
F 0.5867 -1.3321 2.0866
C 0.3664 -0.9932 -0.2222
C -0.5189 -0.5764 -1.3763
C -0.6665 0.5845 1.5318
H 0.8437 -1.1985 -2.9126
O -1.7126 -0.4215 -1.2330
H 0.6123 -2.0489 -0.3619
C 0.1656 -0.3730 -2.6986
H -1.4488 0.9631 0.8759
C -0.3005 -0.8301 1.1275
C 0.4880 1.5479 1.5135
H -0.5722 -0.2724 -3.4877
H 1.3079 -0.4470 -0.2651
F 0.1240 2.7094 2.1139

Structure: CC(=O)C[C@@H](F)CC(F)F